Proton affinities, computed (gas phase, 298.15 K, ±0.02 eV):

Nc1ccc(COCBr)cc1:

ion formed: atom, proton affinity (eV)
- [NH3+]c1ccc(COCBr)cc1: N, 9.049

Nc1ccc(COCC(F)(F)F)cc1:

- [NH3+]c1ccc(COCC(F)(F)F)cc1: N, 9.091

O=C(O)CCOCCc1ccccc1:

- OC(=[OH+])CCOCCc1ccccc1: O, 9.213
- O=C(O)CC[OH+]CCc1ccccc1: O, 9.184

O=C(O)COCBr:

- OC(=[OH+])COCBr: O, 8.310
- O=C(O)C[OH+]CBr: O, 8.011
- O=C([OH2+])COCBr: O, 7.391

O=C(O)COCC(=O)O:

- O=C(O)COCC(O)=[OH+]: O, 8.787
- O=C(O)C[OH+]CC(=O)O: O, 8.333

O=C(O)COCC(F)(F)F:

- OC(=[OH+])COCC(F)(F)F: O, 8.242
- O=C(O)C[OH+]CC(F)(F)F: O, 7.959
- O=C([OH2+])COCC(F)(F)F: O, 7.469

O=C(O)COCC1CC1:

- O=C(O)C[OH+]CC1CC1: O, 8.693
- OC(=[OH+])COCC1CC1: O, 8.655
- O=C([OH2+])COCC1CC1: O, 7.794

O=C(O)COCCO:

- OCCOCC(O)=[OH+]: O, 9.085
- O=C(O)C[OH+]CCO: O, 8.629